## Geometry and vibrations (calculated, isolated molecules, Å, at the energy minimum)

### COC(=O)c1cccc(NC(=O)CC2CC2)c1, C13H15NO3

32
COC(=O)c1cccc(NC(=O)CC2CC2)c1 C13H15NO3
C -2.8271 1.1082 1.2614
H -3.1411 -0.0467 -0.5314
O 1.6839 1.6955 2.7264
C -0.1335 0.6231 0.8700
C -1.0624 0.1059 -0.0308
H -0.3892 -3.0983 -2.7519
C -2.4238 0.3519 0.1653
H 1.2128 -0.5854 -3.5241
C -1.9080 1.6246 2.1641
N -0.5554 -0.6446 -1.1019
C 2.1123 -2.5869 -3.6314
H 2.9051 -2.2320 -4.2707
H -0.8633 -2.0080 -4.0350
H 2.8896 -1.4526 -1.8855
H 0.4268 3.6600 5.5500
H 0.9268 0.4482 0.7388
C 0.9802 3.1069 4.8001
H -3.8818 1.2936 1.4063
C -1.2391 -1.2786 -2.1012
C 1.0734 -1.6036 -3.1845
C -0.3585 -2.0527 -3.0710
O -2.4497 -1.2684 -2.2169
H -2.2280 2.2089 3.0124
H 1.6750 3.7574 4.2755
C 2.1012 -2.1182 -2.2034
H 1.7848 -3.5970 -3.8268
O -0.0041 2.5981 3.8945
H 0.4456 -0.7436 -1.1331
H 1.7648 -2.8200 -1.4531
C -0.5516 1.3763 1.9595
H 1.5330 2.2889 5.2541
C 0.5014 1.8892 2.8744

Frequencies (harmonic, cm-1): 24, 36, 58, 60, 67, 109, 117, 147, 162, 208, 209, 248, 261, 294, 326, 350, 397, 437, 456, 493, 538, 550, 590, 640, 668, 698, 727, 770, 792, 820, 825, 830, 847, 900, 910, 917, 944, 947, 983, 1010, 1015, 1022, 1044, 1055, 1086, 1110, 1142, 1143, 1157, 1186, 1187, 1207, 1222, 1226, 1241, 1261, 1280, 1316, 1326, 1336, 1354, 1425, 1452, 1466, 1476, 1481, 1496, 1508, 1518, 1526, 1580, 1639, 1660, 1754, 1775, 3040, 3066, 3106, 3137, 3148, 3150, 3160, 3180, 3182, 3195, 3227, 3227, 3244, 3254, 3611
Zero-point energy: 688 kJ/mol
Entropy at 298.15 K (vibrations below 60 cm^-1 counted as 60): 545.3 J/(mol K)
Rotational constants (GHz): 0.856, 0.215, 0.173

### N#CCCSC(=O)CB(O)O, C5H8BNO3S

19
N#CCCSC(=O)CB(O)O C5H8BNO3S
H 2.3831 -0.8308 -0.6938
H 1.9812 -1.6392 0.8143
H -1.9393 0.7391 0.6462
N -2.9463 4.1280 0.3760
S 0.1641 0.1979 1.6085
H 1.6139 -4.4782 -1.3949
O 0.2854 -2.5657 -2.0335
H -1.7275 1.4197 2.2669
C -1.2510 1.2687 1.3005
C 1.5843 -1.3550 -0.1585
H -0.1128 -1.6878 -2.0871
B 1.2074 -2.6229 -1.0440
C 0.4510 -0.3837 -0.0346
H -0.3767 2.4291 -0.2906
H -0.1180 3.1137 1.3157
O 1.8755 -3.7776 -0.7927
C -0.8390 2.6028 0.6792
C -2.0050 3.4684 0.4985
O -0.2303 -0.0266 -0.9762

Frequencies (harmonic, cm-1): 33, 41, 60, 86, 96, 154, 183, 247, 260, 332, 352, 371, 433, 477, 503, 523, 570, 612, 730, 740, 758, 784, 816, 878, 942, 996, 1033, 1044, 1053, 1103, 1145, 1198, 1260, 1268, 1321, 1362, 1374, 1444, 1458, 1468, 1481, 1707, 2298, 3035, 3074, 3085, 3119, 3125, 3148, 3743, 3850
Zero-point energy: 366 kJ/mol
Entropy at 298.15 K (vibrations below 60 cm^-1 counted as 60): 464.6 J/(mol K)
Rotational constants (GHz): 2.511, 0.375, 0.340

### NC(=O)c1ccc(C2CC2)[nH]1, C8H10N2O

21
NC(=O)c1ccc(C2CC2)[nH]1 C8H10N2O
N 2.9692 -2.6535 -0.1353
H 1.2991 -1.5713 2.0979
H -0.6691 2.6808 -0.4347
H -2.6885 2.1327 -1.7636
C -1.1596 1.7466 -0.1936
H -2.8942 2.8489 0.6429
C 2.2493 -1.7142 -0.8039
C 1.2992 -0.9323 -0.0068
C -2.5173 1.8596 0.4363
H 2.7283 -2.9150 0.8008
C -0.2680 0.6514 0.2279
H -2.7859 1.1040 1.1585
C 0.9145 -0.9335 1.3199
N 0.5726 0.0312 -0.6463
H 0.6693 0.2100 -1.6317
H 3.5357 -3.2742 -0.6824
C -0.0752 0.0665 1.4663
H -2.5836 0.3925 -1.2253
C -2.3982 1.4310 -0.9972
O 2.3905 -1.5055 -2.0004
H -0.5880 0.3441 2.3708

Frequencies (harmonic, cm-1): 29, 62, 115, 127, 184, 195, 222, 330, 401, 462, 506, 531, 588, 614, 638, 679, 696, 765, 793, 803, 836, 862, 900, 938, 988, 1004, 1057, 1063, 1083, 1090, 1094, 1132, 1168, 1206, 1223, 1258, 1276, 1392, 1396, 1438, 1473, 1477, 1511, 1546, 1617, 1633, 1735, 3149, 3151, 3157, 3238, 3239, 3251, 3257, 3615, 3644, 3752
Zero-point energy: 452 kJ/mol
Entropy at 298.15 K (vibrations below 60 cm^-1 counted as 60): 422.1 J/(mol K)
Rotational constants (GHz): 3.029, 0.599, 0.518

### C[S@@](=O)COC(=O)/C=C\B(O)O, C5H9BO5S

21
C[S@@](=O)COC(=O)/C=C\B(O)O C5H9BO5S
B 1.1148 3.2058 -0.4844
H -0.2521 -1.8029 -1.8492
H 1.3368 5.0880 -0.8459
O 0.4174 -1.2945 0.0412
H -1.3039 -3.9814 1.1727
O 1.4823 4.4703 -0.1260
O -2.4423 -0.8594 -0.0766
C 1.0840 0.8160 0.7148
C 0.5255 -0.0063 -0.3746
O 0.2273 0.3383 -1.4932
H 0.4018 2.0422 -1.8453
O 0.6317 2.9766 -1.7209
C 1.3241 2.1362 0.6599
H 1.7333 2.5520 1.5756
H -2.6871 -3.0386 1.7861
H -1.0487 -2.3328 1.8484
C -0.2704 -2.1697 -0.8265
S -2.0229 -2.2566 -0.3211
C -1.7204 -2.9827 1.2931
H 1.2936 0.2575 1.6171
H 0.1753 -3.1581 -0.7453

Frequencies (harmonic, cm-1): 21, 48, 54, 74, 105, 158, 215, 230, 243, 271, 299, 307, 341, 399, 454, 516, 540, 607, 622, 659, 697, 720, 740, 782, 818, 847, 894, 940, 957, 1014, 1038, 1041, 1063, 1121, 1146, 1197, 1224, 1280, 1324, 1340, 1352, 1447, 1455, 1462, 1470, 1475, 1674, 1774, 3048, 3088, 3141, 3154, 3166, 3166, 3187, 3626, 3855
Zero-point energy: 406 kJ/mol
Entropy at 298.15 K (vibrations below 60 cm^-1 counted as 60): 479.1 J/(mol K)
Rotational constants (GHz): 2.035, 0.349, 0.340

### CC(C)c1cc(CO)cc(S(C)(=O)=O)c1, C11H16O3S

31
CC(C)c1cc(CO)cc(S(C)(=O)=O)c1 C11H16O3S
H -1.6587 -0.5048 -0.8249
C 3.3050 0.2928 1.0990
H -1.9019 -2.7870 1.4482
C 0.1495 -1.3999 -0.1383
C 1.0810 1.1467 0.2933
S -0.4597 -3.0355 -0.3997
C -2.3611 2.1505 0.3260
H -2.9536 3.0453 0.1375
H -0.5042 2.2980 -2.6009
H -2.1361 2.1048 1.3909
C -1.0829 2.1726 -0.5099
H -0.5142 3.0655 -0.2395
H 1.4626 2.1471 0.4587
C -0.2069 0.9806 -0.2047
O 4.0392 1.2170 0.3120
C 1.9133 0.0586 0.5733
H -2.9747 1.2853 0.0722
H -2.0147 3.1304 -2.2120
H 3.2615 0.7362 2.0929
C -0.6728 -0.3204 -0.4195
H -1.9763 1.3709 -2.3163
C -1.1099 -3.4814 1.1826
H -1.5039 -4.4892 1.0708
H 3.8300 -0.6621 1.1826
H -0.3057 -3.4638 1.9126
O -1.5596 -2.9628 -1.3162
H 2.0705 -2.0922 0.5250
C -1.4111 2.2483 -1.9999
C 1.4436 -1.2278 0.3494
O 0.6590 -3.8917 -0.6652
H 4.0930 0.8679 -0.5801

Frequencies (harmonic, cm-1): 27, 27, 33, 77, 111, 134, 140, 187, 214, 234, 249, 255, 267, 293, 312, 314, 329, 333, 374, 445, 470, 488, 527, 548, 589, 612, 664, 719, 770, 846, 890, 904, 930, 933, 945, 965, 975, 976, 979, 998, 1012, 1074, 1088, 1132, 1141, 1177, 1184, 1205, 1208, 1278, 1298, 1338, 1350, 1351, 1358, 1376, 1386, 1405, 1421, 1424, 1459, 1462, 1478, 1480, 1493, 1498, 1511, 1514, 1517, 1633, 1650, 3030, 3033, 3035, 3040, 3059, 3096, 3108, 3113, 3117, 3120, 3166, 3172, 3175, 3190, 3194, 3834
Zero-point energy: 673 kJ/mol
Entropy at 298.15 K (vibrations below 60 cm^-1 counted as 60): 533.7 J/(mol K)
Rotational constants (GHz): 0.580, 0.410, 0.272

### C#CCOC(=O)[C@@H](O)C(C)=O, C7H8O4

19
C#CCOC(=O)[C@@H](O)C(C)=O C7H8O4
H 2.0859 2.6426 -0.2382
H 0.4648 -0.5890 2.7886
C 0.9741 -0.3413 -0.1258
H 0.8005 -2.2676 0.6942
C 1.5730 1.8287 -0.7408
C -0.9798 -1.1552 1.1544
O 0.9914 -0.6904 -1.2774
C -1.8294 -1.6172 0.0136
H -2.8684 -1.3771 0.2124
C -0.6358 2.7190 -1.9323
O -1.4229 -0.7190 2.1923
O 1.1608 -0.9584 2.2261
H 2.2373 1.3617 -1.4641
H -1.7145 -2.6956 -0.0986
O 1.2629 0.8905 0.3030
C 0.3635 2.3110 -1.3993
C 0.5488 -1.2553 1.0183
H -1.5153 3.0770 -2.4068
H -1.4970 -1.1647 -0.9194

Frequencies (harmonic, cm-1): 5, 39, 45, 75, 101, 169, 212, 236, 291, 309, 337, 388, 438, 490, 510, 553, 642, 643, 689, 713, 761, 839, 874, 954, 987, 1036, 1050, 1066, 1164, 1207, 1244, 1300, 1321, 1346, 1407, 1411, 1431, 1473, 1482, 1485, 1777, 1793, 2186, 3052, 3062, 3092, 3126, 3152, 3172, 3464, 3698
Zero-point energy: 373 kJ/mol
Entropy at 298.15 K (vibrations below 60 cm^-1 counted as 60): 455.9 J/(mol K)
Rotational constants (GHz): 1.626, 0.773, 0.677